Proton affinities, computed (isolated molecules, 298.15 K, ±0.5 kcal/mol)

**O=[N+]([O-])C1COC(C(F)(F)F)C1**

ion formed: atom | proton affinity (kcal/mol)
O=[N+]([O-])C1C[OH+]C(C(F)(F)F)C1: O | 180.6

**OCCC(S)=NO**

OCCC(S)=[NH+]O: N | 211.6
OCCC(S)=N[OH2+]: O | 196.9
OCCC([SH2+])=NO: S | 190.4

**COc1ccc2cccc(S)c2c1**

COc1ccc2cccc([SH2+])c2c1: S | 194.9
C[OH+]c1ccc2cccc(S)c2c1: O | 188.2

**CC(N)(O)Cl**

CC([NH3+])(O)Cl: N | 205.7

**NCSSCB(O)O**

[NH3+]CSSCB(O)O: N | 220.7
NCS[SH+]CB(O)O: S | 199.1

**O=CCCC(=O)CCl**

O=CCCC(=[OH+])CCl: O | 202.7

**COC=CN(C)CBr**

COC=C[NH+](C)CBr: N | 217.2
C[OH+]C=CN(C)CBr: O | 190.9

**CCCOC(=O)C(N)F**

CCCOC(=O)C([NH3+])F: N | 204.3
CCCOC(=[OH+])C(N)F: O | 199.2
CCC[OH+]C(=O)C(N)F: O | 181.7